A relaxed molecule, computed positions (Å). Atoms in the order of the SMILES, hydrogens last

COCCO/C=C/C1CCC1:

atom x y z
C1 3.456 4.028 -0.485
O2 2.683 2.932 -0.055
C3 1.697 2.595 -1.001
C4 0.952 1.399 -0.465
O5 -0.038 1.073 -1.421
C6 -0.819 0.004 -1.125
C7 -0.769 -0.774 -0.040
C8 -1.693 -1.923 0.151
C9 -2.504 -2.031 1.469
C10 -2.320 -3.562 1.402
C11 -1.108 -3.320 0.479
H12 3.970 3.803 -1.424
H13 4.192 4.228 0.288
H14 2.835 4.917 -0.629
H15 1.004 3.429 -1.157
H16 2.152 2.349 -1.968
H17 0.491 1.639 0.497
H18 1.636 0.559 -0.322
H19 -1.539 -0.167 -1.913
H20 -0.044 -0.590 0.744
H21 -2.373 -2.005 -0.700
H22 -1.936 -1.605 2.296
H23 -3.512 -1.623 1.480
H24 -3.138 -4.034 0.860
H25 -2.155 -4.099 2.333
H26 -0.189 -3.218 1.058
H27 -0.934 -4.004 -0.349

Double bond: C6=C7

Angles: C1–O2–C3 111°, O2–C3–C4 107°, C3–C4–O5 107°, C4–O5–C6 116°, O5–C6–C7 128°, C6–C7–C8 122°, C7–C8–C9 119°, C7–C8–C11 119°, C9–C8–C11 87°, C8–C9–C10 88°, C9–C10–C11 88°, C8–C11–C10 88°

C6=C7 E: O5 and C8 on opposite sides